Computed interaction energies (isolated molecules, molecules kept rigid in the shapes that they have in contact, zero with the same shapes far apart, ±0.4 kJ/mol):

C[N+](C)(C)C and C#N, C···N:

| distance (Å) | energy (kJ/mol) |
| --- | --- |
| 3.09 | -40.3 |
| 3.29 | -47.1 |
| 3.49 | -48.8 |
| 3.69 | -47.6 |
| 3.89 | -45.1 |
| 4.19 | -40.3 |
| 4.49 | -35.5 |
| 4.99 | -28.7 |
| 5.49 | -23.5 |
| 6.49 | -16.8 |
| 7.49 | -12.5 |
| 9.49 | -7.8 |

C=C[C@@H](C)C=O and OC=O, O···H:

| distance (Å) | energy (kJ/mol) |
| --- | --- |
| 1.35 | -10.7 |
| 1.55 | -40.5 |
| 1.75 | -46.7 |
| 1.95 | -43.4 |
| 2.15 | -37.1 |
| 2.45 | -27.6 |
| 2.75 | -20.1 |
| 3.25 | -12.1 |
| 3.75 | -7.6 |
| 4.75 | -3.5 |
| 5.75 | -1.8 |
| 7.75 | -0.7 |

Cl and c1ccsc1, Cl···S:

| distance (Å) | energy (kJ/mol) |
| --- | --- |
| 3.62 | -8.9 |
| 3.82 | -14.8 |
| 4.02 | -16.2 |
| 4.22 | -15.3 |
| 4.42 | -13.6 |
| 4.72 | -10.6 |
| 5.02 | -8.0 |
| 5.52 | -4.8 |
| 6.02 | -3.0 |
| 7.02 | -1.2 |
| 8.02 | -0.5 |
| 10.02 | -0.1 |

NCS(N)(=O)=O and C, S···C:

| distance (Å) | energy (kJ/mol) |
| --- | --- |
| 3.93 | -2.8 |
| 4.13 | -6.9 |
| 4.33 | -7.8 |
| 4.53 | -7.3 |
| 4.73 | -6.3 |
| 5.03 | -4.6 |
| 5.33 | -3.3 |
| 5.83 | -1.8 |
| 6.33 | -1.0 |
| 7.33 | -0.3 |
| 8.33 | -0.2 |
| 10.33 | 0.0 |